**Reaction enthalpies from bond strengths, computed (gas phase, 298.15 K, bond dissociation enthalpies in kJ/mol, machine-learned potential, ±2 kJ/mol)**

CC(C)c1csc([N+](=O)[O-])n1 + chlorine (ClCl) → hydrogen chloride (Cl) + CC(CCl)c1csc([N+](=O)[O-])n1: ΔH -120 kJ/mol
  broken: H-C in CC(C)c1csc([N+](=O)[O-])n1 430, Cl-Cl in chlorine (ClCl) 242
  formed: H-Cl in hydrogen chloride (Cl) 431, C-Cl in CC(CCl)c1csc([N+](=O)[O-])n1 361